## Calculated conformers (isolated molecules, atoms numbered as in the SMILES, hydrogens last, from a machine-learned potential, ±0.004 eV)

### CCO[C@@H]1CC[C@@H]1S(=O)(=O)CCc1cc(SC)ccn1

conformer	shape	ΔE (eV)
1	C1-C2-O3-C4 175°; C2-O3-C4-C5 -67°; C6-C7-S8-O9 76°; C7-S8-C11-C12 166°; S8-C11-C12-C13 -93°	0.000
2	C1-C2-O3-C4 177°; C2-O3-C4-C5 -75°; C6-C7-S8-O9 -49°; C7-S8-C11-C12 -57°; S8-C11-C12-C13 89°	0.001
3	C1-C2-O3-C4 176°; C2-O3-C4-C5 -59°; C6-C7-S8-O9 77°; C7-S8-C11-C12 -72°; S8-C11-C12-C13 70°	0.004
4	C1-C2-O3-C4 -177°; C2-O3-C4-C5 -74°; C6-C7-S8-O9 -47°; C7-S8-C11-C12 -60°; S8-C11-C12-C13 -176°	0.051
5	C1-C2-O3-C4 -177°; C2-O3-C4-C5 -160°; C6-C7-S8-O9 81°; C7-S8-C11-C12 180°; S8-C11-C12-C13 -174°	0.073

### CC[C@@]1(F)C[C@@](CC)(NO)O[C@@](F)(OCNC(C)=O)C1

conformer	shape	ΔE (eV)
1	C1-C2-C3-F4 -60°; C5-C6-C7-C8 55°; C5-C6-N9-O10 65°; C6-N9-O10-H34 45°; O11-C12-O14-C15 -56°; C2 on C3 equatorial; F4 on C3 axial; C7 on C6 axial; N9 on C6 equatorial; F13 on C12 axial; O14 on C12 equatorial; hydrogen bond O10-H···O11 2.09 Å	0.000
2	C1-C2-C3-F4 -178°; C5-C6-C7-C8 61°; C5-C6-N9-O10 174°; C6-N9-O10-H34 127°; O11-C12-O14-C15 -48°; C2 on C3 equatorial; F4 on C3 axial; C7 on C6 axial; N9 on C6 equatorial; F13 on C12 axial; O14 on C12 equatorial	0.034
3	C1-C2-C3-F4 -61°; C5-C6-C7-C8 -180°; C5-C6-N9-O10 -179°; C6-N9-O10-H34 -113°; O11-C12-O14-C15 -74°; hydrogen bond O10-H···O19 2.24 Å	0.082
4	C1-C2-C3-F4 60°; C5-C6-C7-C8 52°; C5-C6-N9-O10 60°; C6-N9-O10-H34 -128°; O11-C12-O14-C15 -55°; C2 on C3 equatorial; F4 on C3 axial; C7 on C6 axial; N9 on C6 equatorial; F13 on C12 axial; O14 on C12 equatorial	0.094
5	C1-C2-C3-F4 -55°; C5-C6-C7-C8 179°; C5-C6-N9-O10 61°; C6-N9-O10-H34 -130°; O11-C12-O14-C15 -47°	0.168

### C#CN1CC[C@@H](OC(C)=O)C1

conformer	shape	ΔE (eV)
1	C5-C6-O7-C8 -170°; C6-O7-C8-C9 -178°	0.000
2	C5-C6-O7-C8 -82°; C6-O7-C8-C9 180°	0.009
3	C5-C6-O7-C8 -169°; C6-O7-C8-C9 -179°	0.025
4	C5-C6-O7-C8 -169°; C6-O7-C8-C9 179°	0.029
5	C5-C6-O7-C8 -81°; C6-O7-C8-C9 -178°	0.032

### CC(=O)c1ccccc1O[C@@H]1NCO[C@@H]1CO

conformer	shape	ΔE (eV)
1	C1-C2-C4-C5 26°; C8-C9-O10-C11 93°; C9-O10-C11-N12 -82°; O14-C15-C16-O17 59°; C15-C16-O17-H32 -51°	0.000
2	C1-C2-C4-C5 156°; C8-C9-O10-C11 -12°; C9-O10-C11-N12 -69°; O14-C15-C16-O17 64°; C15-C16-O17-H32 -58°	0.056
3	C1-C2-C4-C5 -172°; C8-C9-O10-C11 9°; C9-O10-C11-N12 -78°; O14-C15-C16-O17 -66°; C15-C16-O17-H32 162°; hydrogen bond N12-H···O17 2.26 Å	0.071

### CC(=O)c1ccccc1O[C@@H]1NCO[C@H]1CO

conformer	shape	ΔE (eV)
1	C1-C2-C4-C5 -159°; C8-C9-O10-C11 7°; C9-O10-C11-N12 -77°; O14-C15-C16-O17 -59°; C15-C16-O17-H32 52°	0.000
2	C1-C2-C4-C5 154°; C8-C9-O10-C11 2°; C9-O10-C11-N12 -76°; O14-C15-C16-O17 179°; C15-C16-O17-H32 71°	0.040
3	C1-C2-C4-C5 -157°; C8-C9-O10-C11 7°; C9-O10-C11-N12 -173°; O14-C15-C16-O17 73°; C15-C16-O17-H32 -166°	0.058
4	C1-C2-C4-C5 148°; C8-C9-O10-C11 88°; C9-O10-C11-N12 -73°; O14-C15-C16-O17 -176°; C15-C16-O17-H32 179°	0.063
5	C1-C2-C4-C5 169°; C8-C9-O10-C11 6°; C9-O10-C11-N12 -171°; O14-C15-C16-O17 -174°; C15-C16-O17-H32 75°	0.078

### FCC[C@@H](Cl)C(F)(F)F

conformer	shape	ΔE (eV)
1	F1-C2-C3-C4 60°; C2-C3-C4-Cl5 66°; C3-C4-C6-F7 -58°	0.000
2	F1-C2-C3-C4 174°; C2-C3-C4-Cl5 64°; C3-C4-C6-F7 61°	0.074
3	F1-C2-C3-C4 -57°; C2-C3-C4-Cl5 167°; C3-C4-C6-F7 -55°	0.081
4	F1-C2-C3-C4 -81°; C2-C3-C4-Cl5 -64°; C3-C4-C6-F7 51°	0.140
5	F1-C2-C3-C4 -72°; C2-C3-C4-Cl5 73°; C3-C4-C6-F7 -58°	0.142

14
FCC[C@@H](Cl)C(F)(F)F conformer 1, 0.000 eV
F 1.2517 -1.7968 1.2177
C 0.4045 -1.8992 0.1211
C -0.4469 -0.6565 0.0388
C 0.3927 0.5994 -0.1170
Cl 1.2429 0.6114 -1.6782
C -0.4537 1.8552 -0.0118
F -1.4245 1.8855 -0.9243
F -1.0331 1.8998 1.1948
F 0.2720 2.9607 -0.1471
H -0.2142 -2.7834 0.2608
H 1.0259 -2.0218 -0.7639
H -1.1339 -0.7436 -0.8031
H -1.0347 -0.5675 0.9526
H 1.1513 0.6568 0.6596

14
FCC[C@@H](Cl)C(F)(F)F conformer 2, 0.074 eV
F 0.6109 1.9324 -2.2298
C -0.2525 1.0470 -1.6081
C 0.4599 0.4328 -0.4241
C -0.4594 -0.4510 0.3970
Cl -1.0180 -1.8576 -0.5372
C 0.2244 -0.9441 1.6617
F 0.5671 0.1076 2.4169
F -0.5774 -1.7143 2.3909
F 1.3328 -1.6322 1.4000
H -1.1343 1.6074 -1.2940
H -0.5450 0.2954 -2.3378
H 0.8259 1.2353 0.2167
H 1.3154 -0.1467 -0.7679
H -1.3498 0.0880 0.7158

14
FCC[C@@H](Cl)C(F)(F)F conformer 3, 0.081 eV
F -0.0074 1.4428 -1.8823
C -0.9385 1.1159 -0.9040
C -0.2191 0.8835 0.4063
C 0.8594 -0.1914 0.3547
Cl 1.8572 -0.0899 1.8238
C 0.3132 -1.6067 0.2546
F -0.5510 -1.8811 1.2321
F -0.3346 -1.7643 -0.9086
F 1.2794 -2.5180 0.2923
H -1.4844 0.2432 -1.2501
H -1.6237 1.9560 -0.8054
H -0.9436 0.6391 1.1835
H 0.2725 1.8101 0.6978
H 1.5206 -0.0393 -0.4946

14
FCC[C@@H](Cl)C(F)(F)F conformer 4, 0.140 eV
F -1.5936 1.4894 0.0383
C -0.3019 1.5632 0.5344
C 0.6364 0.7553 -0.3352
C 0.6792 -0.7473 -0.0944
Cl 1.2970 -1.1160 1.5328
C -0.6429 -1.4760 -0.2884
F -1.1635 -1.1475 -1.4749
F -0.4538 -2.7977 -0.2885
F -1.5374 -1.1961 0.6506
H -0.0086 2.6113 0.5172
H -0.3154 1.2084 1.5635
H 1.6510 1.1222 -0.1811
H 0.3792 0.9344 -1.3797
H 1.3744 -1.2037 -0.7946